Calculated heats of reaction (isolated molecules, 298.15 K, from a machine-learned potential, ±3 kJ/mol)

{"reaction": "C#CC(C)(C)CC(F)(F)F + ClCl ⇌ C#CC(C)(C)C(Cl)C(F)(F)F + Cl", "reaction_enthalpy_kj_per_mol": -99, "delta_g_kj_per_mol": -95, "log10_k": 16.7}
{"reaction": "C#CC(C)(C)CC(F)(F)F + [H][H] ⇌ C=CC(C)(C)CC(F)(F)F", "reaction_enthalpy_kj_per_mol": -171, "delta_g_kj_per_mol": -132, "log10_k": 23.1}
{"reaction": "C#CC(C)(C)CC(F)(F)F + C ⇌ C#CC(C)CC(F)(F)F + CC", "reaction_enthalpy_kj_per_mol": 14, "delta_g_kj_per_mol": 7, "log10_k": -1.3}
{"reaction": "C#CC(C)(C)CC(F)(F)F + ClCl ⇌ C#CC(C)(CCl)CC(F)(F)F + Cl", "reaction_enthalpy_kj_per_mol": -116, "delta_g_kj_per_mol": -112, "log10_k": 19.7}
{"reaction": "CC(=O)Nc1ccccc1S(N)(=O)=O + C ⇌ CC + NS(=O)(=O)c1ccccc1NC=O", "reaction_enthalpy_kj_per_mol": 40, "delta_g_kj_per_mol": 38, "log10_k": -6.7}
{"reaction": "CC(=O)Nc1ccccc1S(N)(=O)=O + ClCl ⇌ CC(=O)Nc1ccc(Cl)cc1S(N)(=O)=O + Cl", "reaction_enthalpy_kj_per_mol": -116, "delta_g_kj_per_mol": -115, "log10_k": 20.2}
{"reaction": "CC(=O)Nc1ccccc1S(N)(=O)=O + O[N+](=O)[O-] ⇌ CC(=O)Nc1c([N+](=O)[O-])cccc1S(N)(=O)=O + O", "reaction_enthalpy_kj_per_mol": -107, "delta_g_kj_per_mol": -97, "log10_k": 16.9}
{"reaction": "CC(=O)Nc1ccccc1S(N)(=O)=O + O[N+](=O)[O-] ⇌ CC(=O)Nc1ccc([N+](=O)[O-])cc1S(N)(=O)=O + O", "reaction_enthalpy_kj_per_mol": -120, "delta_g_kj_per_mol": -116, "log10_k": 20.2}
{"reaction": "CC(=O)Nc1ccccc1S(N)(=O)=O + ClCl ⇌ CC(=O)Nc1c(Cl)cccc1S(N)(=O)=O + Cl", "reaction_enthalpy_kj_per_mol": -108, "delta_g_kj_per_mol": -104, "log10_k": 18.1}
{"reaction": "CC(=O)Nc1ccccc1S(N)(=O)=O + ClCl ⇌ NS(=O)(=O)c1ccccc1NC(=O)CCl + Cl", "reaction_enthalpy_kj_per_mol": -108, "delta_g_kj_per_mol": -104, "log10_k": 18.1}
{"reaction": "CC(=O)Nc1ccccc1S(N)(=O)=O + O ⇌ CC(=O)O + Nc1ccccc1S(N)(=O)=O", "reaction_enthalpy_kj_per_mol": -3, "delta_g_kj_per_mol": -7, "log10_k": 1.3}
{"reaction": "CSc1cccc(C(=O)CN(C)C)c1 + O[N+](=O)[O-] ⇌ CSc1cc(C(=O)CN(C)C)cc([N+](=O)[O-])c1 + O", "reaction_enthalpy_kj_per_mol": -125, "delta_g_kj_per_mol": -119, "log10_k": 20.8}
{"reaction": "CSc1cccc(C(=O)CN(C)C)c1 + [H][H] ⇌ CSc1cccc(C(O)CN(C)C)c1", "reaction_enthalpy_kj_per_mol": -63, "delta_g_kj_per_mol": -27, "log10_k": 4.8}
{"reaction": "CSc1cccc(C(=O)CN(C)C)c1 + C#N ⇌ CSc1cccc(C(O)(C#N)CN(C)C)c1", "reaction_enthalpy_kj_per_mol": -49, "delta_g_kj_per_mol": 0, "log10_k": -0.0}
{"reaction": "CSc1cccc(C(=O)CN(C)C)c1 + ClCl ⇌ CSc1cc(C(=O)CN(C)C)ccc1Cl + Cl", "reaction_enthalpy_kj_per_mol": -115, "delta_g_kj_per_mol": -113, "log10_k": 19.9}
{"reaction": "CSc1cccc(C(=O)CN(C)C)c1 + CO ⇌ COC(O)(CN(C)C)c1cccc(SC)c1", "reaction_enthalpy_kj_per_mol": -48, "delta_g_kj_per_mol": 8, "log10_k": -1.5}
{"reaction": "CSc1cccc(C(=O)CN(C)C)c1 + O ⇌ CSc1cccc(C(O)(O)CN(C)C)c1", "reaction_enthalpy_kj_per_mol": -29, "delta_g_kj_per_mol": 21, "log10_k": -3.6}
{"reaction": "CSc1cccc(C(=O)CN(C)C)c1 + OO ⇌ CN(C)CC(=O)c1cccc(S(C)=O)c1 + O", "reaction_enthalpy_kj_per_mol": -212, "delta_g_kj_per_mol": -206, "log10_k": 36.1}
{"reaction": "CSc1cccc(C(=O)CN(C)C)c1 + NO ⇌ CSc1cccc(C(CN(C)C)=NO)c1 + O", "reaction_enthalpy_kj_per_mol": -39, "delta_g_kj_per_mol": -31, "log10_k": 5.5}
{"reaction": "Cc1ccnc(O)c1 + O[N+](=O)[O-] ⇌ Cc1cc(O)nc([N+](=O)[O-])c1 + O", "reaction_enthalpy_kj_per_mol": -121, "delta_g_kj_per_mol": -115, "log10_k": 20.2}
{"reaction": "Cc1ccnc(O)c1 + O[N+](=O)[O-] ⇌ Cc1ccnc(O)c1[N+](=O)[O-] + O", "reaction_enthalpy_kj_per_mol": -103, "delta_g_kj_per_mol": -92, "log10_k": 16.1}
{"reaction": "Cc1ccnc(O)c1 + ClCl ⇌ Cc1cc(O)ncc1Cl + Cl", "reaction_enthalpy_kj_per_mol": -120, "delta_g_kj_per_mol": -116, "log10_k": 20.3}
{"reaction": "Cc1ccnc(O)c1 + ClCl ⇌ Cc1ccnc(O)c1Cl + Cl", "reaction_enthalpy_kj_per_mol": -116, "delta_g_kj_per_mol": -111, "log10_k": 19.5}
{"reaction": "Cc1ccnc(O)c1 + ClCl ⇌ Oc1cc(CCl)ccn1 + Cl", "reaction_enthalpy_kj_per_mol": -108, "delta_g_kj_per_mol": -104, "log10_k": 18.3}
{"reaction": "Oc1ccc(C(F)(F)F)s1 + O[N+](=O)[O-] ⇌ O=[N+]([O-])c1cc(O)sc1C(F)(F)F + O", "reaction_enthalpy_kj_per_mol": -96, "delta_g_kj_per_mol": -88, "log10_k": 15.3}
{"reaction": "Oc1ccc(C(F)(F)F)s1 + C ⇌ Cc1ccc(O)s1 + FC(F)F", "reaction_enthalpy_kj_per_mol": 16, "delta_g_kj_per_mol": 8, "log10_k": -1.4}
{"reaction": "Oc1ccc(C(F)(F)F)s1 + ClCl ⇌ Oc1cc(Cl)c(C(F)(F)F)s1 + Cl", "reaction_enthalpy_kj_per_mol": -107, "delta_g_kj_per_mol": -104, "log10_k": 18.3}
{"reaction": "Oc1ccc(C(F)(F)F)s1 + ClCl ⇌ Oc1sc(C(F)(F)F)cc1Cl + Cl", "reaction_enthalpy_kj_per_mol": -118, "delta_g_kj_per_mol": -115, "log10_k": 20.1}
{"reaction": "Oc1ccc(C(F)(F)F)s1 + O[N+](=O)[O-] ⇌ O=[N+]([O-])c1cc(C(F)(F)F)sc1O + O", "reaction_enthalpy_kj_per_mol": -141, "delta_g_kj_per_mol": -131, "log10_k": 23.0}
{"reaction": "CC(C)C1CC(=O)N(C)C1 + ClCl ⇌ CC(C)C1CC(=O)N(CCl)C1 + Cl", "reaction_enthalpy_kj_per_mol": -128, "delta_g_kj_per_mol": -125, "log10_k": 21.8}
{"reaction": "CC(C)C1CC(=O)N(C)C1 + ClCl ⇌ CC(C)C1CC(=O)N(C)C1Cl + Cl", "reaction_enthalpy_kj_per_mol": -142, "delta_g_kj_per_mol": -138, "log10_k": 24.2}
{"reaction": "CC(C)C1CC(=O)N(C)C1 + C ⇌ CC1CC(=O)N(C)C1 + CCC", "reaction_enthalpy_kj_per_mol": 19, "delta_g_kj_per_mol": 11, "log10_k": -2.0}
{"reaction": "CC#CCC(C)=O + [H][H] ⇌ CC#CCC(C)O", "reaction_enthalpy_kj_per_mol": -68, "delta_g_kj_per_mol": -29, "log10_k": 5.0}
{"reaction": "CC#CCC(C)=O + NO ⇌ CC#CCC(C)=NO + O", "reaction_enthalpy_kj_per_mol": -46, "delta_g_kj_per_mol": -37, "log10_k": 6.6}
{"reaction": "CC#CCC(C)=O + O ⇌ CC#CCC(C)(O)O", "reaction_enthalpy_kj_per_mol": -29, "delta_g_kj_per_mol": 22, "log10_k": -3.8}
{"reaction": "CC#CCC(C)=O + C ⇌ CC + CC#CCC=O", "reaction_enthalpy_kj_per_mol": 43, "delta_g_kj_per_mol": 39, "log10_k": -6.8}
{"reaction": "CC#CCC(C)=O + [H][H] ⇌ CC=CCC(C)=O", "reaction_enthalpy_kj_per_mol": -163, "delta_g_kj_per_mol": -123, "log10_k": 21.5}
{"reaction": "CC#CCC(C)=O + C#N ⇌ CC#CCC(C)(O)C#N", "reaction_enthalpy_kj_per_mol": -52, "delta_g_kj_per_mol": -3, "log10_k": 0.5}
{"reaction": "CC#CCC(C)=O + C ⇌ C#CCC(C)=O + CC", "reaction_enthalpy_kj_per_mol": 30, "delta_g_kj_per_mol": 30, "log10_k": -5.3}
{"reaction": "CC#CCC(C)=O + CN ⇌ CC#CCC(C)=NC + O", "reaction_enthalpy_kj_per_mol": -2, "delta_g_kj_per_mol": 2, "log10_k": -0.4}
{"reaction": "CSC(C)(C)CN + C ⇌ CN + CSC(C)(C)C", "reaction_enthalpy_kj_per_mol": 23, "delta_g_kj_per_mol": 14, "log10_k": -2.4}
{"reaction": "CSC(C)(C)CN + OO ⇌ CS(=O)C(C)(C)CN + O", "reaction_enthalpy_kj_per_mol": -218, "delta_g_kj_per_mol": -210, "log10_k": 36.8}
{"reaction": "CSC(C)(C)CN + ClCl ⇌ CSC(C)(C)C(N)Cl + Cl", "reaction_enthalpy_kj_per_mol": -144, "delta_g_kj_per_mol": -140, "log10_k": 24.5}
{"reaction": "CSC(C)(C)CN + ClCl ⇌ CSC(C)(CN)CCl + Cl", "reaction_enthalpy_kj_per_mol": -118, "delta_g_kj_per_mol": -115, "log10_k": 20.1}